Heats of reaction, computed (isolated molecules, 298.15 K, ±2 to 5 kJ/mol):

reaction,type,reaction enthalpy (kJ/mol),ΔG (kJ/mol)
CC(=O)N1CCC(Oc2nnn(CO)n2)(N(C)C)C1(F)C(S)CO ⇌ CC(=O)N1CCC(Oc2nnn(CO)n2)(N(C)C)C1(F)C(S)C=O + hydrogen ([H][H]),loss of hydrogen from the alcohol,77.5,38.6
CC(=O)N1CCC(Oc2nnn(CO)n2)(N(C)C)C1(F)C(S)CO + methane (C) ⇌ ethane (CC) + CN(C)C1(Oc2nnn(CO)n2)CCN(C=O)C1(F)C(S)CO,exchange of groups with methane,49.9,44.0
CSCCCNC(C)=O + chlorine (ClCl) ⇌ CSCCCNC(=O)CCl + hydrogen chloride (Cl),chlorination of a saturated carbon,-113.5,-108.0
CSCCCNC(C)=O + methane (C) ⇌ CCNC(C)=O + CCSC,exchange of groups with methane,16.9,4.4
CC(CN)OC(F)(F)F + methane (C) ⇌ CC(C)OC(F)(F)F + methylamine (CN),exchange of groups with methane,20.9,12.1
CC(CN)OC(F)(F)F + chlorine (ClCl) ⇌ NCC(CCl)OC(F)(F)F + hydrogen chloride (Cl),chlorination of a saturated carbon,-111.4,-109.2
CCc1cccc(CCNC(C)=O)c1 + methane (C) ⇌ CCNC(C)=O + CCc1cccc(C)c1,exchange of groups with methane,17.9,2.2
CCc1cccc(CCNC(C)=O)c1 + chlorine (ClCl) ⇌ CCc1cccc(CCNC(C)=O)c1Cl + hydrogen chloride (Cl),chlorination of the aromatic ring,-127.0,-122.2
CP(C)c1cccc([Si](C)(C)C)c1 + chlorine (ClCl) ⇌ CP(C)c1cccc([Si](C)(C)CCl)c1 + hydrogen chloride (Cl),chlorination of a saturated carbon,-108.0,-105.7
CP(C)c1cccc([Si](C)(C)C)c1 + chlorine (ClCl) ⇌ CP(CCl)c1cccc([Si](C)(C)C)c1 + hydrogen chloride (Cl),chlorination of a saturated carbon,-114.0,-110.0
trimethylsilylcyclobutane (C[Si](C)(C)C1CCC1) + chlorine (ClCl) ⇌ C[Si](C)(C)C1CC(Cl)C1 + hydrogen chloride (Cl),chlorination of a saturated carbon,-138.8,-137.4
trimethylsilylcyclobutane (C[Si](C)(C)C1CCC1) + hydrogen ([H][H]) ⇌ CCC(C)[Si](C)(C)C,opening of the four-membered ring with hydrogen,-143.3,-113.8
Cc1scc(C(=O)NC2CCCC3CCSC3C2)c1C=O + methylamine (CN) ⇌ CN=Cc1c(C(=O)NC2CCCC3CCSC3C2)csc1C + water (O),imine formation with methylamine,-9.6,-1.6
Cc1scc(C(=O)NC2CCCC3CCSC3C2)c1C=O + methanol (CO) ⇌ COC(O)c1c(C(=O)NC2CCCC3CCSC3C2)csc1C,addition of methanol to the carbonyl group,-36.9,15.8
CSc1cccc2cc(NC(C)=O)[nH]c12 + chlorine (ClCl) ⇌ CSc1c(Cl)ccc2cc(NC(C)=O)[nH]c12 + hydrogen chloride (Cl),chlorination of the aromatic ring,-120.4,-117.1
CSc1cccc2cc(NC(C)=O)[nH]c12 + nitric acid (O[N+](=O)[O-]) ⇌ CSc1ccc([N+](=O)[O-])c2cc(NC(C)=O)[nH]c12 + water (O),nitration of the aromatic ring with nitric acid,-135.4,-128.9